**Computed bond dissociation enthalpies (isolated molecules, 298.15 K, some bonds left out, machine-learned potential, ±1.9 kJ/mol)**

C[Si](C)(C)CN=C=S

| bond | radicals formed | bond dissociation enthalpy (kJ/mol) |
| --- | --- | --- |
| C-Si | [CH3] (methyl radical) + C[Si](C)CN=C=S | 388.7 |
| C-Si | C[Si](C)C + [CH2]N=C=S | 343.2 |
| C-N | [CH2][Si](C)(C)C + [N]=C=S | 301.7 |
| C-H | [CH2][Si](C)(C)CN=C=S + [H] (hydrogen atom) | 424.4 |
| C-H | C[Si](C)(C)[CH]N=C=S + [H] (hydrogen atom) | 366.3 |

O=C(O)CCC(=O)F

| bond | radicals formed | bond dissociation enthalpy (kJ/mol) |
| --- | --- | --- |
| C-O | O=[C]CCC(=O)F + [OH] (hydroxyl radical) | 462.8 |
| C-C | O=[C]O + [CH2]CC(=O)F | 390.8 |
| C-C | [CH2]C(=O)O + [CH2]C(=O)F | 347.1 |
| C-C | [CH2]CC(=O)O + O=[C]F | 406.2 |
| C-F | O=[C]CCC(=O)O + [F] (fluorine atom) | 511.0 |
| O-H | [O]C(=O)CCC(=O)F + [H] (hydrogen atom) | 465.6 |
| C-H | O=C(O)[CH]CC(=O)F + [H] (hydrogen atom) | 401.8 |
| C-H | O=C(F)[CH]CC(=O)O + [H] (hydrogen atom) | 399.1 |

CCC1C(=O)OCC1F

| bond | radicals formed | bond dissociation enthalpy (kJ/mol) |
| --- | --- | --- |
| C-C | [CH3] (methyl radical) + [CH2]C1C(=O)OCC1F | 381.3 |
| C-C | [CH2]C (ethyl radical) + O=C1[CH]C(F)CO1 | 366.1 |
| C-F | CCC1[CH]COC1=O + [F] (fluorine atom) | 469.9 |
| C-H | [CH2]CC1C(=O)OCC1F + [H] (hydrogen atom) | 426.3 |
| C-H | C[CH]C1C(=O)OCC1F + [H] (hydrogen atom) | 415.1 |
| C-H | CC[C]1C(=O)OCC1F + [H] (hydrogen atom) | 391.1 |
| C-H | CCC1C(=O)O[CH]C1F + [H] (hydrogen atom) | 405.8 |
| C-H | CCC1[C](F)COC1=O + [H] (hydrogen atom) | 423.1 |

CCCCCC#N

| bond | radicals formed | bond dissociation enthalpy (kJ/mol) |
| --- | --- | --- |
| C-C | [CH3] (methyl radical) + [CH2]CCCC#N | 373.9 |
| C-C | [CH2]C (ethyl radical) + [CH2]CCC#N | 372.5 |
| C-C | [CH2]CC + [CH2]CC#N | 379.5 |
| C-C | [CH2]CCC + [CH2]C#N | 349.3 |
| C-C | [CH2]CCCC + [C]#N | 508.4 |
| C-H | [CH2]CCCCC#N + [H] (hydrogen atom) | 424.9 |
| C-H | C[CH]CCCC#N + [H] (hydrogen atom) | 413.8 |
| C-H | CC[CH]CCC#N + [H] (hydrogen atom) | 415.7 |
| C-H | CCC[CH]CC#N + [H] (hydrogen atom) | 419.5 |
| C-H | CCCC[CH]C#N + [H] (hydrogen atom) | 388.3 |

CC(C)N1CCC(O)C1

| bond | radicals formed | bond dissociation enthalpy (kJ/mol) |
| --- | --- | --- |
| C-C | [CH3] (methyl radical) + C[CH]N1CCC(O)C1 | 345.4 |
| C-N | C[CH]C (isopropyl radical) + OC1CC[N]C1 | 328.8 |
| C-O | CC(C)N1C[CH]CC1 + [OH] (hydroxyl radical) | 397.2 |
| C-H | [CH2]C(C)N1CCC(O)C1 + [H] (hydrogen atom) | 426.3 |
| C-H | C[C](C)N1CCC(O)C1 + [H] (hydrogen atom) | 384.5 |
| C-H | CC(C)N1[CH]CC(O)C1 + [H] (hydrogen atom) | 382.5 |
| C-H | CC(C)N1C[CH]C(O)C1 + [H] (hydrogen atom) | 411.3 |
| C-H | CC(C)N1CC[C](O)C1 + [H] (hydrogen atom) | 401.9 |
| O-H | CC(C)N1CCC([O])C1 + [H] (hydrogen atom) | 446.1 |
| C-H | CC(C)N1[CH]C(O)CC1 + [H] (hydrogen atom) | 376.7 |

CN=CCCF

| bond | radicals formed | bond dissociation enthalpy (kJ/mol) |
| --- | --- | --- |
| C-N | [CH3] (methyl radical) + [N]=CCCF | 310.1 |
| C-C | [CH]=NC + [CH2]CF | 375.7 |
| C-C | [CH2]C=NC + [CH2]F | 334.3 |
| C-F | [CH2]CC=NC + [F] (fluorine atom) | 471.5 |
| C-H | [CH2]N=CCCF + [H] (hydrogen atom) | 369.6 |
| C-H | CN=[C]CCF + [H] (hydrogen atom) | 401.5 |
| C-H | CN=C[CH]CF + [H] (hydrogen atom) | 368.8 |
| C-H | CN=CC[CH]F + [H] (hydrogen atom) | 416.6 |

O=C(NO)NO

| bond | radicals formed | bond dissociation enthalpy (kJ/mol) |
| --- | --- | --- |
| N-H | O=C([N]O)NO + [H] (hydrogen atom) | 344.9 |
| O-H | [O]NC(=O)NO + [H] (hydrogen atom) | 323.1 |

CNc1ccc[nH]1

| bond | radicals formed | bond dissociation enthalpy (kJ/mol) |
| --- | --- | --- |
| C-N | [CH3] (methyl radical) + [NH]c1ccc[nH]1 | 247.7 |
| C-N | C[NH] + [c]1ccc[nH]1 | 438.4 |
| C-H | [CH2]Nc1ccc[nH]1 + [H] (hydrogen atom) | 386.3 |
| N-H | C[N]c1ccc[nH]1 + [H] (hydrogen atom) | 320.2 |
| C-H | CNc1[c]cc[nH]1 + [H] (hydrogen atom) | 500.5 |
| C-H | CNc1c[c]c[nH]1 + [H] (hydrogen atom) | 497.5 |
| C-H | CNc1cc[c][nH]1 + [H] (hydrogen atom) | 498.2 |
| N-H | CNC1=CC=C[N]1 + [H] (hydrogen atom) | 322.4 |